Acidities of CC(C)c1ncccc1S(C)=O (computed, isolated molecules, 298.15 K, ±0.5 kcal/mol)

ion formed	atom	deprotonation enthalpy (kcal/mol)
[CH2-]S(=O)c1cccnc1C(C)C	C	369.2